**Calculated tautomers (isolated molecules, 298.15 K, ±0.02 eV)**

tautomer A: tautomer B | ΔH (A to B) (eV) | ΔG (A to B) (eV) | B at equilibrium (%)
CCc1cc(SC)ccn1: CC=C1C=C(SC)C=CN1 | 0.964 | 0.929 | <1
CCc1ccnc(OC(C)=O)c1: C=C(O)Oc1cc(CC)ccn1 | 0.885 | 0.934 | <1
CCc1ccnc(S)c1: CCc1cc[nH]c(=S)c1 | 0.045 | 0.064 | 8